## Reaction thermochemistry, computed (isolated molecules, 298.15 K, machine-learned potential, ±0.03 eV)

| reaction | type | reaction enthalpy (eV) |
| --- | --- | --- |
| BrC1CCCC(Cc2ccccc2)O1 + Cl (hydrogen chloride) -> ClC1CCCC(Cc2ccccc2)O1 + Br (hydrogen bromide) | exchange of bromine for chlorine | 0.099 |
| BrC1CCCC(c2ccccc2)O1 -> C1=COC(c2ccccc2)CC1 + Br (hydrogen bromide) | loss of hydrogen bromide | 0.735 |
| C#CC1CCCC(Br)O1 -> C#CC1CCC=CO1 + Br (hydrogen bromide) | loss of hydrogen bromide | 0.723 |
| C#CC1CCCC(C#N)O1 + C (methane) -> C#CC1CCCC(C)O1 + C#N (hydrogen cyanide) | exchange of groups with methane | 0.165 |